Calculated bond dissociation enthalpies (gas phase, 298.15 K, ±0.5 kcal/mol)

**CCOc1nccnn1**

bond: radicals formed | bond dissociation enthalpy (kcal/mol)
- C-O: [CH2]C + [O]c1nccnn1 | 73.8
- C-C: [CH3] + [CH2]Oc1nccnn1 | 90.6
- C-H: C[CH]Oc1nccnn1 + [H] | 97.9
- C-H: [CH2]COc1nccnn1 + [H] | 103.2
- C-H: CCOc1n[c]cnn1 + [H] | 105.0
- C-O: CC[O] + [c]1nccnn1 | 108.6
- C-H: CCOc1nc[c]nn1 + [H] | 110.4

**C#CC(=O)CC=C**

- C-C: C#C[C]=O + [CH2]C=C | 68.5
- C-H: C#CC(=O)[CH]C=C + [H] | 81.8
- C-C: C#CC([CH2])=O + [CH]=C | 93.8
- C-H: C#CC(=O)C[C]=C + [H] | 109.0
- C-H: [CH]=CCC(=O)C#C + [H] | 111.2
- C-C: [C]#C + C=CC[C]=O | 114.7
- C-H: [C]#CC(=O)CC=C + [H] | 132.1

**CC(N=[N+]=[N-])c1ccc(Cl)cc1**

- C-N: C[CH]c1ccc(Cl)cc1 + [N]=[N+]=[N-] | 60.3
- C-C: [CH3] + [N-]=[N+]=N[CH]c1ccc(Cl)cc1 | 71.9
- C-H: C[C](N=[N+]=[N-])c1ccc(Cl)cc1 + [H] | 83.9
- C-C: C[CH]N=[N+]=[N-] + Clc1cc[c]cc1 | 94.0
- C-Cl: CC(N=[N+]=[N-])c1cc[c]cc1 + [Cl] | 97.0
- C-H: [CH2]C(N=[N+]=[N-])c1ccc(Cl)cc1 + [H] | 103.1
- C-H: CC(N=[N+]=[N-])c1[c]cc(Cl)cc1 + [H] | 113.2
- C-H: CC(N=[N+]=[N-])c1c[c]c(Cl)cc1 + [H] | 114.5